# Calculated vibrations (gas phase, harmonic)

## COC/N=C\C=C\SC, C6H11NOS

Vibrational wavenumbers, cm⁻¹: 18, 34, 78, 114, 132, 151, 172, 195, 216, 321, 334, 393, 484, 528, 664, 741, 796, 871, 930, 962, 968, 981, 994, 1003, 1088, 1147, 1180, 1186, 1233, 1249, 1319, 1331, 1362, 1406, 1412, 1471, 1480, 1491, 1492, 1496, 1524, 1618, 1676, 2954, 3000, 3055, 3071, 3085, 3093, 3148, 3149, 3149, 3157, 3184
Zero-point energy: 103.3 kcal/mol
Entropy at 298.15 K (vibrations below 60 cm^-1 counted as 60): 444.5 J/(mol K)
Rotational constants (GHz): 6.242, 0.382, 0.369

## NC/C=C/OC(F)(F)F, C4H6F3NO

Vibrational wavenumbers, cm⁻¹: 13, 60, 104, 183, 219, 253, 289, 351, 442, 446, 562, 625, 674, 696, 796, 857, 904, 946, 949, 1010, 1126, 1161, 1183, 1205, 1258, 1309, 1324, 1333, 1358, 1434, 1511, 1659, 1746, 2988, 3056, 3186, 3238, 3510, 3599
Zero-point energy: 68.0 kcal/mol
Entropy at 298.15 K (vibrations below 60 cm^-1 counted as 60): 399.7 J/(mol K)
Rotational constants (GHz): 3.863, 0.741, 0.701

## NC/C=C\OC(F)(F)F, C4H6F3NO

Vibrational wavenumbers, cm⁻¹: 22, 53, 89, 147, 230, 252, 316, 423, 440, 522, 568, 624, 638, 733, 760, 856, 897, 922, 947, 1045, 1088, 1148, 1183, 1208, 1252, 1275, 1320, 1334, 1398, 1454, 1517, 1660, 1738, 3030, 3071, 3196, 3228, 3505, 3593
Zero-point energy: 68.2 kcal/mol
Entropy at 298.15 K (vibrations below 60 cm^-1 counted as 60): 400.0 J/(mol K)
Rotational constants (GHz): 3.661, 0.753, 0.723